Electron affinities of radicals (calculated, isolated molecules, 298.15 K, ±0.5 kcal/mol)

radical: anion; electron affinity (kcal/mol)
[NH]C(=O)c1coc(C(=O)O)n1: [NH-]C(=O)c1coc(C(=O)O)n1; 82.5
NC(=O)c1coc(C([O])=O)n1: NC(=O)c1coc(C(=O)[O-])n1; 97.6
N#C[CH]Cc1cccc(C#N)c1: N#C[CH-]Cc1cccc(C#N)c1; 45.5